**Conformers, computed (isolated molecules, atoms numbered as in the SMILES, hydrogens last, machine-learned potential, ±0.4 kJ/mol)**

C=C/C=C/[SiH3]:

conformer: shape, ΔE (kJ/mol)
1: C1-C2-C3-C4 -180°, 0.00
2: C1-C2-C3-C4 31°, 12.46

CCc1cc(S)oc1NC(C)=O:

1: C1-C2-C3-C4 65°; C4-C5-S6-H19 -112°; O7-C8-N9-C10 -123°; C8-N9-C10-C11 177°, 0.00
2: C1-C2-C3-C4 -64°; C4-C5-S6-H19 -114°; O7-C8-N9-C10 74°; C8-N9-C10-C11 7°, 0.12
3: C1-C2-C3-C4 68°; C4-C5-S6-H19 -114°; O7-C8-N9-C10 75°; C8-N9-C10-C11 7°, 0.44
4: C1-C2-C3-C4 67°; C4-C5-S6-H19 100°; O7-C8-N9-C10 -122°; C8-N9-C10-C11 175°, 1.74
5: C1-C2-C3-C4 60°; C4-C5-S6-H19 1°; O7-C8-N9-C10 -82°; C8-N9-C10-C11 -7°, 6.90

N#Cc1c[nH]c(C(=O)OC2CCCC2)n1:

1: N5-C6-C7-O8 0°; C6-C7-O9-C10 -180°; C7-O9-C10-C11 -79°, 0.00
2: N5-C6-C7-O8 -1°; C6-C7-O9-C10 180°; C7-O9-C10-C11 -82°, 0.18
3: N5-C6-C7-O8 0°; C6-C7-O9-C10 -180°; C7-O9-C10-C11 -164°, 0.25
4: N5-C6-C7-O8 0°; C6-C7-O9-C10 180°; C7-O9-C10-C11 -79°, 4.13
5: N5-C6-C7-O8 0°; C6-C7-O9-C10 179°; C7-O9-C10-C11 -79°, 4.53